Computed tautomers (isolated molecules, 298.15 K, ±0.5 kcal/mol)

tautomer A: tautomer B; ΔH (A to B) (kcal/mol); ΔG (A to B) (kcal/mol); B at equilibrium (%)
- CCc1ccnc(C(C)C)n1: CCC1=NC(=C(C)C)NC=C1; 22.2; 21.2; <1
- CCc1ccnc(C(C)C)n1: CCC1=CC=NC(=C(C)C)N1; 22.9; 21.9; <1
- CCc1ccnc(C(C)C)n1: CC=C1C=CNC(C(C)C)=N1; 18.2; 17.5; <1
- CCc1ccnc(C(F)(F)F)n1: CC=C1C=CNC(C(F)(F)F)=N1; 17.8; 17.2; <1
- CCc1ccnc(C2CC2)n1: CC=C1C=CNC(C2CC2)=N1; 18.4; 17.6; <1
- CCc1ccnc(C2CC2)n1: CC=C1C=CN=C(C2CC2)N1; 17.1; 16.7; <1
- CCc1ccnc(C=O)n1: CC=C1C=CN=C(C=O)N1; 11.3; 11.3; <1
- CCc1ccnc(C=O)n1: CC=C1C=CNC(C=O)=N1; 12.0; 11.8; <1
- CCc1ccnc(CC)n1: CC=C1N=CC=C(CC)N1; 23.6; 23.0; <1
- CCc1ccnc(CC)n1: CC=C1N=C(CC)C=CN1; 22.8; 22.3; <1
- CCc1ccnc(CC)n1: CC=C1C=CNC(CC)=N1; 18.2; 17.4; <1
- CCc1ccnc(CO)n1: CC=C1C=CNC(CO)=N1; 18.7; 18.2; <1
- CCc1ccnc(CO)n1: CC=C1C=CN=C(CO)N1; 17.7; 17.3; <1
- CCc1ccnc(F)n1: CC=C1C=CNC(F)=N1; 19.1; 18.1; <1
- CCc1ccnc(NC(C)=O)n1: C=C(O)NC1=NC(=CC)C=CN1; 38.6; 38.3; <1
- CCc1ccnc(NC(C)=O)n1: C=C(O)NC1=NC=CC(=CC)N1; 37.2; 36.8; <1
- CCc1ccnc(NC(C)=O)n1: CC=C1C=CNC(NC(C)=O)=N1; 14.3; 13.5; <1
- CCc1ccnc(NC(C)=O)n1: C=C(O)N=c1nc(CC)cc[nH]1; 35.7; 36.0; <1
- CCc1ccnc(O)n1: CCc1ccnc(=O)[nH]1; 3.0; 2.9; <1
- CCc1ccnc(O)n1: CC=C1C=CNC(O)=N1; 17.2; 16.3; <1
- CCc1ccnc(SC)n1: CC=C1C=CN=C(SC)N1; 16.9; 16.1; <1
- CCc1ccnc(SC)n1: CC=C1C=CNC(SC)=N1; 17.8; 16.8; <1
- CCc1ccnc([N+](=O)[O-])n1: CC=C1C=CNC([N+](=O)[O-])=N1; 15.0; 14.6; <1
- CCc1nccc(C#N)n1: CC=C1N=C(C#N)C=CN1; 22.0; 21.4; <1